**Conformers (calculated, isolated molecules, atoms numbered as in the SMILES, hydrogens last, ±0.1 kcal/mol)**

Clc1ccc([C@@H]2C[C@H]2c2ccco2)cc1:

{"conformer": "1", "shape": "C4-C5-C6-C7 129°; C7-C8-C9-C10 -146°", "delta_e_kcal_per_mol": 0.00}
{"conformer": "2", "shape": "C4-C5-C6-C7 129°; C7-C8-C9-C10 -25°", "delta_e_kcal_per_mol": 0.41}
{"conformer": "3", "shape": "C4-C5-C6-C7 -22°; C7-C8-C9-C10 -16°", "delta_e_kcal_per_mol": 0.44}
{"conformer": "4", "shape": "C4-C5-C6-C7 128°; C7-C8-C9-C10 38°", "delta_e_kcal_per_mol": 1.37}

FC(F)(F)[C@@H]1C[C@H]1Oc1ccccc1:

{"conformer": "1", "shape": "F1-C2-C5-C6 -84°; C6-C7-O8-C9 154°; C7-O8-C9-C10 176°", "delta_e_kcal_per_mol": 0.00}
{"conformer": "2", "shape": "F1-C2-C5-C6 -85°; C6-C7-O8-C9 -83°; C7-O8-C9-C10 0°", "delta_e_kcal_per_mol": 0.56}